## Bond dissociation enthalpy by substituent, calculated (isolated molecules, 298.15 K, ±2 kJ/mol)

substituent	molecule	product	bond dissociation enthalpy (kJ/mol)
methylsulfonyl	CS(=O)(=O)CCCP(=O)(O)O	CS(=O)(=O)C[CH]CP(=O)(O)O + [H]	394.3
benzyl	O=P(O)(O)CCCCc1ccccc1	O=P(O)(O)C[CH]CCc1ccccc1 + [H]	396.7
acetamido	CC(=O)NCCCP(=O)(O)O	CC(=O)NC[CH]CP(=O)(O)O + [H]	407.8
formyl	O=CCCCP(=O)(O)O	O=CC[CH]CP(=O)(O)O + [H]	408.7
H	CCCP(=O)(O)O	C[CH]CP(=O)(O)O + [H]	409.6
nitro	O=[N+]([O-])CCCP(=O)(O)O	O=[N+]([O-])C[CH]CP(=O)(O)O + [H]	414.8
cyano	N#CCCCP(=O)(O)O	N#CC[CH]CP(=O)(O)O + [H]	414.8
amino	NCCCP(=O)(O)O	NC[CH]CP(=O)(O)O + [H]	417.5